Calculated reaction energies (isolated molecules, 298.15 K, machine-learned potential, ±4 kJ/mol)

reaction: type | reaction enthalpy (kJ/mol)
C=C(COC=COC(F)(F)F)C1CO1 + bromine (BrBr) → FC(F)(F)OC=COCC(Br)(CBr)C1CO1: addition of bromine to the C=C bond | -105.7
C=C(COC=COC(F)(F)F)C1CO1 + methane (C) → vinyloxirane (C=CC1CO1) + CCOC=COC(F)(F)F: exchange of groups with methane | 17.3
C=C(COC=COC(F)(F)F)C1CO1 + hydrogen bromide (Br) → C=C(COC(Br)COC(F)(F)F)C1CO1: addition of hydrogen bromide to the C=C bond | -78.5
C=C(COC=COC(F)(F)F)C1CO1 + hydrogen chloride (Cl) → C=C(COCC(Cl)OC(F)(F)F)C1CO1: addition of hydrogen chloride to the C=C bond | -56.8
C=C(COC=COC(F)(F)F)C1CO1 + 1,3-butadiene (C=CC=C) → FC(F)(F)OC=COCC1(C2CO2)CC=CCC1: Diels-Alder reaction with 1,3-butadiene | -170.3
C=C(COC=COC(F)(F)F)C1CO1 + 1,3-butadiene (C=CC=C) → C=C(COC1CC=CCC1OC(F)(F)F)C1CO1: Diels-Alder reaction with 1,3-butadiene | -185.3
C=C(COC=COC(F)(F)F)C1CO1 + methane (C) → C=CCOC=COC(F)(F)F + methyloxirane (CC1CO1): exchange of groups with methane | 23.0
C=C(COC=COC(F)(F)F)C1CO1 + water (O) → C=C(COC=COC(F)(F)F)C(O)CO: opening of the epoxide with water | -87.2
C=C(COC=COC(F)(F)F)CC(=O)O + hydrogen ([H][H]) → CC(COC=COC(F)(F)F)CC(=O)O: hydrogenation of the C=C bond | -123.8
C=C(COC=COC(F)(F)F)CC(=O)O + chlorine (ClCl) → C=C(COC=COC(F)(F)F)C(Cl)C(=O)O + hydrogen chloride (Cl): chlorination of a saturated carbon | -99.1
C=C(COC=COC(F)(F)F)CC(=O)O + water (O) → C=C(COC(O)COC(F)(F)F)CC(=O)O: addition of water to the C=C bond | -84.2
C=C(COC=COC(F)(F)F)CC(=O)O → C=C(C)COC=COC(F)(F)F + carbon dioxide (O=C=O): loss of carbon dioxide | -32.0
C=C(COC=COC(F)(F)F)CC(=O)O + 1,3-butadiene (C=CC=C) → O=C(O)CC1(COC=COC(F)(F)F)CC=CCC1: Diels-Alder reaction with 1,3-butadiene | -170.4
C=C(COC=COC(F)(F)F)CC(=O)O + hydrogen bromide (Br) → C=C(COCC(Br)OC(F)(F)F)CC(=O)O: addition of hydrogen bromide to the C=C bond | -62.5
C=C(COC=COC(F)(F)F)CC(=O)O + methane (C) → C=C(C)CC(=O)O + COC=COC(F)(F)F: exchange of groups with methane | 21.7
C=C(COC=COC(F)(F)F)CC(=O)O + bromine (BrBr) → C=C(COC(Br)C(Br)OC(F)(F)F)CC(=O)O: addition of bromine to the C=C bond | -116.9
C=C(COC=COC)Cc1ccccc1 + water (O) → C=C(COCC(O)OC)Cc1ccccc1: addition of water to the C=C bond | -77.3
C=C(COC=COC)Cc1ccccc1 + hydrogen ([H][H]) → COC=COCC(C)Cc1ccccc1: hydrogenation of the C=C bond | -122.1
C=C(COC=COC)Cc1ccccc1 + methane (C) → C=C(C)Cc1ccccc1 + COC=COC: exchange of groups with methane | 20.3
C=C(COC=COC)Cc1ccccc1 + hydrogen chloride (Cl) → C=C(COC(Cl)COC)Cc1ccccc1: addition of hydrogen chloride to the C=C bond | -78.0
C=C(COC=COC)Cc1ccccc1 + chlorine (ClCl) → C=C(COC=COCCl)Cc1ccccc1 + hydrogen chloride (Cl): chlorination of a saturated carbon | -126.6
C=C(COC=COC)Cc1ccccc1 + chlorine (ClCl) → C=C(Cc1ccccc1)C(Cl)OC=COC + hydrogen chloride (Cl): chlorination of a saturated carbon | -136.6
C=C(COC=COC)Cc1ccccc1 + hydrogen chloride (Cl) → COC=COCC(CCl)Cc1ccccc1: addition of hydrogen chloride to the C=C bond | -61.1
C=C(COC=COC)Cc1ccccc1 + 1,3-butadiene (C=CC=C) → COC=COCC1(Cc2ccccc2)CC=CCC1: Diels-Alder reaction with 1,3-butadiene | -167.4
C=C(COC=COc1ccccc1)B(O)O + hydrogen ([H][H]) → CC(COC=COc1ccccc1)B(O)O: hydrogenation of the C=C bond | -115.6
C=C(COC=COc1ccccc1)B(O)O + 1,3-butadiene (C=CC=C) → OB(O)C1(COC=COc2ccccc2)CC=CCC1: Diels-Alder reaction with 1,3-butadiene | -154.2
C=C(COC=COc1ccccc1)B(O)O + nitric acid (O[N+](=O)[O-]) → C=C(COC=COc1ccc([N+](=O)[O-])cc1)B(O)O + water (O): nitration of the aromatic ring with nitric acid | -132.3
C=C(COC=COc1ccccc1)B(O)O + 1,3-butadiene (C=CC=C) → C=C(COC1CC=CCC1Oc1ccccc1)B(O)O: Diels-Alder reaction with 1,3-butadiene | -179.5
C=C(COC=COc1ccccc1)B(O)O + hydrogen bromide (Br) → C=C(COCC(Br)Oc1ccccc1)B(O)O: addition of hydrogen bromide to the C=C bond | -81.3
C=C(COC=COc1ccccc1)B(O)O + nitric acid (O[N+](=O)[O-]) → C=C(COC=COc1ccccc1[N+](=O)[O-])B(O)O + water (O): nitration of the aromatic ring with nitric acid | -107.4
C=C(COC=COc1ccccc1)B(O)O + water (O) → OCC(COC=COc1ccccc1)B(O)O: addition of water to the C=C bond | -30.7
C=C(COC=COc1ccccc1)B(O)O + chlorine (ClCl) → C=C(B(O)O)C(Cl)OC=COc1ccccc1 + hydrogen chloride (Cl): chlorination of a saturated carbon | -137.2
C=C(COC=COc1ccccc1)[Si](C)(C)C + chlorine (ClCl) → C=C(COC=COc1ccccc1)[Si](C)(C)CCl + hydrogen chloride (Cl): chlorination of a saturated carbon | -104.4
C=C(COC=COc1ccccc1)[Si](C)(C)C + 1,3-butadiene (C=CC=C) → C[Si](C)(C)C1(COC=COc2ccccc2)CC=CCC1: Diels-Alder reaction with 1,3-butadiene | -151.6
C=C(COC=COc1ccccc1)[Si](C)(C)C + chlorine (ClCl) → C=C(COC=COc1ccccc1Cl)[Si](C)(C)C + hydrogen chloride (Cl): chlorination of the aromatic ring | -112.5
C=C(COC=COc1ccccc1)[Si](C)(C)C + hydrogen bromide (Br) → CC(Br)(COC=COc1ccccc1)[Si](C)(C)C: addition of hydrogen bromide to the C=C bond | -75.6
C=C(COC=COc1ccccc1)[Si](C)(C)C + water (O) → CC(O)(COC=COc1ccccc1)[Si](C)(C)C: addition of water to the C=C bond | -38.7
C=C(COC=COc1ccccc1)[Si](C)(C)C + hydrogen chloride (Cl) → C=C(COC(Cl)COc1ccccc1)[Si](C)(C)C: addition of hydrogen chloride to the C=C bond | -68.0
C=C(COC=COc1ccccc1)[Si](C)(C)C + hydrogen ([H][H]) → CC(COC=COc1ccccc1)[Si](C)(C)C: hydrogenation of the C=C bond | -118.0
C=C(COC=COc1ccccc1)[Si](C)(C)C + hydrogen chloride (Cl) → C=C(COCC(Cl)Oc1ccccc1)[Si](C)(C)C: addition of hydrogen chloride to the C=C bond | -60.1
C=C(COC=CSC)CC(C)=O + chlorine (ClCl) → C=C(CC(C)=O)C(Cl)OC=CSC + hydrogen chloride (Cl): chlorination of a saturated carbon | -124.9
C=C(COC=CSC)CC(C)=O + water (O) → C=C(COC=CSC)CC(C)(O)O: hydration of the carbonyl group | -28.5
C=C(COC=CSC)CC(C)=O + hydrogen ([H][H]) → CSC=COCC(C)CC(C)=O: hydrogenation of the C=C bond | -123.0
C=C(COC=CSC)CC(C)=O + hydrogen cyanide (C#N) → C=C(COC=CSC)CC(C)(O)C#N: addition of hydrogen cyanide to the carbonyl group | -48.1
C=C(COC=CSC)CC(C)=O + hydrogen chloride (Cl) → C=C(COC(Cl)CSC)CC(C)=O: addition of hydrogen chloride to the C=C bond | -73.0
C=C(COC=CSC)CC(C)=O + bromine (BrBr) → CSC=COCC(Br)(CBr)CC(C)=O: addition of bromine to the C=C bond | -111.6
C=C(COC=CSC)CC(C)=O + hydrogen bromide (Br) → C=C(COC(Br)CSC)CC(C)=O: addition of hydrogen bromide to the C=C bond | -70.9
C=C(COC=CSC)CC(C)=O + hydrogen ([H][H]) → C=C(COC=CSC)CC(C)O: hydrogenation of the C=O bond | -53.2
C=C(COC=C[N+](=O)[O-])CC(=O)O + methane (C) → C=C(C)COC=C[N+](=O)[O-] + acetic acid (CC(=O)O): exchange of groups with methane | 6.9
C=C(COC=C[N+](=O)[O-])CC(=O)O + water (O) → CC(O)(COC=C[N+](=O)[O-])CC(=O)O: addition of water to the C=C bond | -61.8
C=C(COC=C[N+](=O)[O-])CC(=O)O + bromine (BrBr) → O=C(O)CC(Br)(CBr)COC=C[N+](=O)[O-]: addition of bromine to the C=C bond | -105.4
C=C(COC=C[N+](=O)[O-])CC(=O)O + hydrogen chloride (Cl) → CC(Cl)(COC=C[N+](=O)[O-])CC(=O)O: addition of hydrogen chloride to the C=C bond | -62.4
C=C(COC=C[N+](=O)[O-])CC(=O)O + chlorine (ClCl) → C=C(CC(=O)O)C(Cl)OC=C[N+](=O)[O-] + hydrogen chloride (Cl): chlorination of a saturated carbon | -121.0
C=C(COC=C[N+](=O)[O-])CC(=O)O + 3 hydrogen ([H][H]) → C=C(COC=CN)CC(=O)O + 2 water (O): reduction of the nitro group with hydrogen | -448.9
C=C(COC=C[N+](=O)[O-])CC(=O)O + methylamine (CN) → C=C(COC=C[N+](=O)[O-])CC(=O)NC + water (O): condensation of the acid with methylamine | -27.6
C=C(COC=C[N+](=O)[O-])CC(=O)O + water (O) → C=C(COCC(O)[N+](=O)[O-])CC(=O)O: addition of water to the C=C bond | -48.3
C=C(COC=C[N+](=O)[O-])Oc1ccccc1 + bromine (BrBr) → C=C(COC(Br)C(Br)[N+](=O)[O-])Oc1ccccc1: addition of bromine to the C=C bond | -89.1
C=C(COC=C[N+](=O)[O-])Oc1ccccc1 + water (O) → O=[N+]([O-])C=COCC(CO)Oc1ccccc1: addition of water to the C=C bond | -26.6
C=C(COC=C[N+](=O)[O-])Oc1ccccc1 + 1,3-butadiene (C=CC=C) → O=[N+]([O-])C=COCC1(Oc2ccccc2)CC=CCC1: Diels-Alder reaction with 1,3-butadiene | -163.7
C=C(COC=C[N+](=O)[O-])Oc1ccccc1 + methane (C) → C=COc1ccccc1 + CCOC=C[N+](=O)[O-]: exchange of groups with methane | 15.5
C=C(COC=C[N+](=O)[O-])Oc1ccccc1 + hydrogen bromide (Br) → O=[N+]([O-])C=COCC(CBr)Oc1ccccc1: addition of hydrogen bromide to the C=C bond | -61.0
C=C(COC=C[N+](=O)[O-])Oc1ccccc1 + chlorine (ClCl) → C=C(COC=C[N+](=O)[O-])Oc1ccc(Cl)cc1 + hydrogen chloride (Cl): chlorination of the aromatic ring | -118.8
C=C(COC=C[N+](=O)[O-])Oc1ccccc1 + hydrogen ([H][H]) → C=C(COCC[N+](=O)[O-])Oc1ccccc1: hydrogenation of the C=C bond | -115.5
C=C(COC=C[N+](=O)[O-])Oc1ccccc1 + nitric acid (O[N+](=O)[O-]) → C=C(COC=C[N+](=O)[O-])Oc1ccccc1[N+](=O)[O-] + water (O): nitration of the aromatic ring with nitric acid | -105.1
C=C(COC=C[N+](=O)[O-])S(C)=O + hydrogen ([H][H]) → C=C(COCC[N+](=O)[O-])S(C)=O: hydrogenation of the C=C bond | -115.2
C=C(COC=C[N+](=O)[O-])S(C)=O + hydrogen bromide (Br) → CS(=O)C(CBr)COC=C[N+](=O)[O-]: addition of hydrogen bromide to the C=C bond | -65.9
C=C(COC=C[N+](=O)[O-])S(C)=O + methane (C) → C=C(C)S(C)=O + COC=C[N+](=O)[O-]: exchange of groups with methane | 8.2
C=C(COC=C[N+](=O)[O-])S(C)=O + water (O) → C=C(COCC(O)[N+](=O)[O-])S(C)=O: addition of water to the C=C bond | -69.5
C=C(COC=C[N+](=O)[O-])S(C)=O + 1,3-butadiene (C=CC=C) → C=C(COC1CC=CCC1[N+](=O)[O-])S(C)=O: Diels-Alder reaction with 1,3-butadiene | -179.3
C=C(COC=C[N+](=O)[O-])S(C)=O + water (O) → CS(=O)C(C)(O)COC=C[N+](=O)[O-]: addition of water to the C=C bond | -76.8
C=C(COC=C[N+](=O)[O-])S(C)=O + hydrogen bromide (Br) → CS(=O)C(C)(Br)COC=C[N+](=O)[O-]: addition of hydrogen bromide to the C=C bond | -74.9
C=C(COC=C[N+](=O)[O-])S(C)=O + 1,3-butadiene (C=CC=C) → CS(=O)C1(COC=C[N+](=O)[O-])CC=CCC1: Diels-Alder reaction with 1,3-butadiene | -170.2
C=C(COC=C[SiH3])B(O)O + hydrogen chloride (Cl) → OB(O)C(CCl)COC=C[SiH3]: addition of hydrogen chloride to the C=C bond | -52.1
C=C(COC=C[SiH3])B(O)O + hydrogen ([H][H]) → C=C(COCC[SiH3])B(O)O: hydrogenation of the C=C bond | -101.5
C=C(COC=C[SiH3])B(O)O + water (O) → OCC(COC=C[SiH3])B(O)O: addition of water to the C=C bond | -25.4
C=C(COC=C[SiH3])B(O)O + hydrogen chloride (Cl) → CC(Cl)(COC=C[SiH3])B(O)O: addition of hydrogen chloride to the C=C bond | -55.5
C=C(COC=C[SiH3])B(O)O + hydrogen bromide (Br) → OB(O)C(CBr)COC=C[SiH3]: addition of hydrogen bromide to the C=C bond | -59.2
C=C(COC=C[SiH3])B(O)O + methane (C) → C=C(C)B(O)O + COC=C[SiH3]: exchange of groups with methane | 26.9
C=C(COC=C[SiH3])B(O)O + methane (C) → C=CB(O)O + CCOC=C[SiH3]: exchange of groups with methane | 23.6
C=C(COC=C[SiH3])B(O)O + 1,3-butadiene (C=CC=C) → OB(O)C1(COC=C[SiH3])CC=CCC1: Diels-Alder reaction with 1,3-butadiene | -148.9
C=C(COC=C[Si](C)(C)C)CC(=O)O + hydrogen chloride (Cl) → CC(Cl)(COC=C[Si](C)(C)C)CC(=O)O: addition of hydrogen chloride to the C=C bond | -67.6
C=C(COC=C[Si](C)(C)C)CC(=O)O + chlorine (ClCl) → C=C(CC(=O)O)C(Cl)OC=C[Si](C)(C)C + hydrogen chloride (Cl): chlorination of a saturated carbon | -129.3
C=C(COC=C[Si](C)(C)C)CC(=O)O + methane (C) → C=C(C)CC(=O)O + COC=C[Si](C)(C)C: exchange of groups with methane | 24.1
C=C(COC=C[Si](C)(C)C)CC(=O)O + hydrogen bromide (Br) → CC(Br)(COC=C[Si](C)(C)C)CC(=O)O: addition of hydrogen bromide to the C=C bond | -78.7
C=C(COC=C[Si](C)(C)C)CC(=O)O + bromine (BrBr) → C[Si](C)(C)C=COCC(Br)(CBr)CC(=O)O: addition of bromine to the C=C bond | -115.5
C=C(COC=C[Si](C)(C)C)CC(=O)O + methanol (CO) → C=C(COC=C[Si](C)(C)C)CC(=O)OC + water (O): esterification with methanol | -20.7
C=C(COC=C[Si](C)(C)C)CC(=O)O + 1,3-butadiene (C=CC=C) → C=C(COC1CC=CCC1[Si](C)(C)C)CC(=O)O: Diels-Alder reaction with 1,3-butadiene | -137.5
C=C(COC=C[Si](C)(C)C)CC(=O)O + chlorine (ClCl) → C=C(COC=C[Si](C)(C)C)C(Cl)C(=O)O + hydrogen chloride (Cl): chlorination of a saturated carbon | -95.7
C=C(COC=Cc1ccc(C#N)cc1)C(C)C + hydrogen ([H][H]) → C=C(COCCc1ccc(C#N)cc1)C(C)C: hydrogenation of the C=C bond | -104.7
C=C(COC=Cc1ccc(C#N)cc1)C(C)C + methane (C) → C=CCOC=Cc1ccc(C#N)cc1 + isobutane (CC(C)C): exchange of groups with methane | 24.1
C=C(COC=Cc1ccc(C#N)cc1)C(C)C + hydrogen ([H][H]) → CC(C)C(C)COC=Cc1ccc(C#N)cc1: hydrogenation of the C=C bond | -118.3
C=C(COC=Cc1ccc(C#N)cc1)C(C)C + bromine (BrBr) → CC(C)C(Br)(CBr)COC=Cc1ccc(C#N)cc1: addition of bromine to the C=C bond | -110.2
C=C(COC=Cc1ccc(C#N)cc1)C(C)C + 1,3-butadiene (C=CC=C) → CC(C)C1(COC=Cc2ccc(C#N)cc2)CC=CCC1: Diels-Alder reaction with 1,3-butadiene | -155.8
C=C(COC=Cc1ccc(C#N)cc1)C(C)C + methane (C) → hydrogen cyanide (C#N) + C=C(COC=Cc1ccc(C)cc1)C(C)C: exchange of groups with methane | 42.3
C=C(COC=Cc1ccc(C#N)cc1)C(C)C + nitric acid (O[N+](=O)[O-]) → C=C(COC=Cc1ccc(C#N)cc1[N+](=O)[O-])C(C)C + water (O): nitration of the aromatic ring with nitric acid | -99.4
C=C(COC=Cc1ccc(C#N)cc1)C(C)C + nitric acid (O[N+](=O)[O-]) → C=C(COC=Cc1ccc(C#N)c([N+](=O)[O-])c1)C(C)C + water (O): nitration of the aromatic ring with nitric acid | -93.4